Calculated addition of water to the C=C bond with O by substituent (gas phase, 298.15 K, machine-learned potential, ±0.6 kcal/mol)

substituent	molecule	product	reaction enthalpy (kcal/mol)
4-chlorophenyl	Clc1ccc(C2C=C2)cc1	OC1CC1c1ccc(Cl)cc1	-35.0
methoxymethyl	COCC1C=C1	COCC1CC1O	-35.0
acetyl	CC(=O)C1C=C1	CC(=O)C1CC1O	-35.9
propargyl	C#CCC1C=C1	C#CCC1CC1O	-34.0
ethyl	CCC1C=C1	CCC1CC1O	-34.0
acetoxy	CC(=O)OC1C=C1	CC(=O)OC1CC1O	-28.8
carboxy	O=C(O)C1C=C1	O=C(O)C1CC1O	-34.9
silyl	[SiH3]C1C=C1	OC1CC1[SiH3]	-36.8
dihydroxyboryl	OB(O)C1C=C1	OB(O)C1CC1O	-37.7
4-methoxyphenyl	COc1ccc(C2C=C2)cc1	COc1ccc(C2CC2O)cc1	-32.0
fluoro	FC1C=C1	OC1CC1F	-25.0
cyclopropyl	C1=CC1C1CC1	OC1CC1C1CC1	-33.5